Geometry of O=Cc1ccc(Cl)nc1, C6H4ClNO, computed (isolated molecules, Å, at the energy minimum)

Rotational constants (GHz): 5.332, 0.711, 0.627

13
O=Cc1ccc(Cl)nc1
Cl -1.5460 0.0453 3.3046
C -0.8476 0.3404 -0.5796
H -1.3461 0.6195 -1.4971
H -2.5199 0.6872 0.7390
H 2.2816 -0.4689 -1.8063
O 0.7601 0.1638 -2.9632
C -0.7591 -0.0003 1.7685
H 2.1409 -0.7469 0.5745
C 1.1068 -0.4237 0.5697
C -1.4916 0.3784 0.6388
C 1.2347 -0.1311 -1.8907
C 0.4871 -0.0703 -0.6198
N 0.4992 -0.3934 1.7616